Bonds broken and formed, calculated (isolated molecules, 298.15 K, bond dissociation enthalpies in kJ/mol, ±2 kJ/mol):

C#CC1(C#N)CCCN1 + methane (C) → C#CC1(C)CCCN1 + hydrogen cyanide (C#N)
Broken: C-C in C#CC1(C#N)CCCN1 400, C-H in methane (C) 438
Formed: C-C in C#CC1(C)CCCN1 297, C-H in hydrogen cyanide (C#N) 528
ΔH = 838 - 825 = 13 kJ/mol